## Computed bond strengths (isolated molecules, 298.15 K, ±0.02 eV)

### C#Cc1ccc(CN)cn1

bond: radicals formed; bond dissociation enthalpy (eV)
C-C: [C]#C + NCc1cc[c]nc1; 5.780
C-C: C#Cc1cc[c]cn1 + [CH2]N; 4.190
C-N: C#Cc1ccc([CH2])cn1 + [NH2]; 3.145
C-H: [C]#Cc1ccc(CN)cn1 + [H]; 5.723
C-H: C#Cc1[c]cc(CN)cn1 + [H]; 4.923
C-H: C#Cc1c[c]c(CN)cn1 + [H]; 4.877
C-H: C#Cc1ccc([CH]N)cn1 + [H]; 3.407
N-H: C#Cc1ccc(C[NH])cn1 + [H]; 4.346
C-H: C#Cc1ccc(CN)[c]n1 + [H]; 4.630

### C#Cc1ccc(CO)cn1

C-C: [C]#C + OCc1cc[c]nc1; 5.775
C-C: C#Cc1cc[c]cn1 + [CH2]O; 4.338
C-O: C#Cc1ccc([CH2])cn1 + [OH]; 3.478
C-H: [C]#Cc1ccc(CO)cn1 + [H]; 5.744
C-H: C#Cc1[c]cc(CO)cn1 + [H]; 4.933
C-H: C#Cc1c[c]c(CO)cn1 + [H]; 4.902
C-H: C#Cc1ccc([CH]O)cn1 + [H]; 3.537
O-H: C#Cc1ccc(C[O])cn1 + [H]; 4.571
C-H: C#Cc1ccc(CO)[c]n1 + [H]; 4.632